Heats of reaction (calculated, isolated molecules, 298.15 K, machine-learned potential, ±0.6 kcal/mol):

reaction	type	reaction enthalpy (kcal/mol)
C#CCC1CC(=O)N1 + hydrogen, [H][H] -> C=CCC1CC(=O)N1	hydrogenation of the C#C bond to C=C	-40.4
C#CCC1CC(=O)N1 + chlorine, ClCl -> C#CCC1(Cl)CC(=O)N1 + hydrogen chloride, Cl	chlorination of a saturated carbon	-31.2
C#CCC1CC(=O)N1 + methane, C -> propyne, C#CC + CC1CC(=O)N1	exchange of groups with methane	2.0
C#CCC1CC(=O)N1 + chlorine, ClCl -> C#CCC1NC(=O)C1Cl + hydrogen chloride, Cl	chlorination of a saturated carbon	-26.2